## Calculated conformers (gas phase, atoms numbered as in the SMILES, hydrogens last, from a machine-learned potential, ±0.4 kJ/mol)

### C[C@@H]1CC[C@@H](C(N)=O)N[C@@H]1C(=O)O

| conformer | shape | ΔE (kJ/mol) |
| --- | --- | --- |
| 1 | C4-C5-C6-N7 102°; C5-C6-N7-H23 -172°; N9-C10-C11-O12 -40°; C10-C11-O13-H27 178°; C1 on C2 equatorial; C6 on C5 equatorial; C11 on C10 axial | 0.00 |
| 2 | C4-C5-C6-N7 100°; C5-C6-N7-H23 -171°; N9-C10-C11-O12 -119°; C10-C11-O13-H27 -178°; C1 on C2 equatorial; C6 on C5 equatorial; C11 on C10 axial | 0.11 |
| 3 | C4-C5-C6-N7 -46°; C5-C6-N7-H23 -171°; N9-C10-C11-O12 164°; C10-C11-O13-H27 1°; C1 on C2 axial; C6 on C5 axial; C11 on C10 equatorial; hydrogen bond O13-H···N9 1.95 Å | 7.48 |
| 4 | C4-C5-C6-N7 -46°; C5-C6-N7-H23 -8°; N9-C10-C11-O12 -157°; C10-C11-O13-H27 177°; C1 on C2 axial; C6 on C5 axial; C11 on C10 equatorial | 9.42 |

### C[C@@H]1CC[C@@H](C(N)=O)N[C@H]1C(=O)O

| conformer | shape | ΔE (kJ/mol) |
| --- | --- | --- |
| 1 | C4-C5-C6-N7 147°; C5-C6-N7-H23 174°; N9-C10-C11-O12 46°; C10-C11-O13-H27 -178°; C1 on C2 equatorial; C6 on C5 equatorial; C11 on C10 equatorial | 0.00 |
| 2 | C4-C5-C6-N7 99°; C5-C6-N7-H23 -6°; N9-C10-C11-O12 113°; C10-C11-O13-H27 178°; C1 on C2 equatorial; C6 on C5 equatorial; C11 on C10 equatorial | 3.20 |
| 3 | C4-C5-C6-N7 98°; C5-C6-N7-H23 -5°; N9-C10-C11-O12 32°; C10-C11-O13-H27 -178°; C1 on C2 equatorial; C6 on C5 equatorial; C11 on C10 equatorial | 6.69 |
| 4 | C4-C5-C6-N7 -105°; C5-C6-N7-H23 -176°; N9-C10-C11-O12 50°; C10-C11-O13-H27 -179°; C1 on C2 equatorial; C6 on C5 equatorial; C11 on C10 equatorial | 11.15 |
| 5 | C4-C5-C6-N7 -20°; C5-C6-N7-H23 177°; N9-C10-C11-O12 115°; C10-C11-O13-H27 177°; C1 on C2 equatorial; C6 on C5 equatorial; C11 on C10 equatorial | 13.19 |

### C[C@@H]1CC[C@H](C(N)=O)N[C@@H]1C(=O)O

| conformer | shape | ΔE (kJ/mol) |
| --- | --- | --- |
| 1 | C4-C5-C6-N7 -100°; C5-C6-N7-H23 174°; N9-C10-C11-O12 10°; C10-C11-O13-H27 -177°; C1 on C2 axial; C6 on C5 equatorial; C11 on C10 equatorial | 0.00 |
| 2 | C4-C5-C6-N7 -150°; C5-C6-N7-H23 -176°; N9-C10-C11-O12 -20°; C10-C11-O13-H27 177°; C1 on C2 axial; C6 on C5 equatorial; C11 on C10 equatorial | 2.21 |
| 3 | C4-C5-C6-N7 -148°; C5-C6-N7-H23 -174°; N9-C10-C11-O12 161°; C10-C11-O13-H27 -177°; C1 on C2 axial; C6 on C5 equatorial; C11 on C10 equatorial | 7.50 |
| 4 | C4-C5-C6-N7 94°; C5-C6-N7-H23 -179°; N9-C10-C11-O12 -159°; C10-C11-O13-H27 -3°; C1 on C2 axial; C6 on C5 equatorial; C11 on C10 equatorial; hydrogen bond O13-H···N9 1.97 Å | 8.88 |

### C[C@@H]1CC[C@H](C(N)=O)N[C@H]1C(=O)O

| conformer | shape | ΔE (kJ/mol) |
| --- | --- | --- |
| 1 | C4-C5-C6-N7 -103°; C5-C6-N7-H23 6°; N9-C10-C11-O12 -12°; C10-C11-O13-H27 177°; C1 on C2 axial; C6 on C5 equatorial; C11 on C10 axial | 0.00 |
| 2 | C4-C5-C6-N7 -100°; C5-C6-N7-H23 172°; N9-C10-C11-O12 149°; C10-C11-O13-H27 -177°; C1 on C2 axial; C6 on C5 equatorial; C11 on C10 axial | 1.80 |
| 3 | C4-C5-C6-N7 48°; C5-C6-N7-H23 171°; N9-C10-C11-O12 -155°; C10-C11-O13-H27 -7°; C1 on C2 equatorial; C6 on C5 axial; C11 on C10 equatorial; hydrogen bond O13-H···N9 1.95 Å | 6.03 |
| 4 | C4-C5-C6-N7 29°; C5-C6-N7-H23 -178°; N9-C10-C11-O12 -3°; C10-C11-O13-H27 177°; C1 on C2 axial; C6 on C5 equatorial; C11 on C10 axial | 10.49 |
| 5 | C4-C5-C6-N7 171°; C5-C6-N7-H23 -174°; N9-C10-C11-O12 -13°; C10-C11-O13-H27 176°; C1 on C2 axial; C6 on C5 equatorial; C11 on C10 axial | 11.38 |

### C[C@@H]1CC[C@H](C(N)=O)c2[nH]cnc21

| conformer | shape | ΔE (kJ/mol) |
| --- | --- | --- |
| 1 | C4-C5-C6-N7 15°; C5-C6-N7-H23 -180°; hydrogen bond N10-H···O8 2.18 Å | 0.00 |
| 2 | C4-C5-C6-N7 -109°; C5-C6-N7-H23 10° | 4.15 |
| 3 | C4-C5-C6-N7 -3°; C5-C6-N7-H23 -9° | 4.87 |
| 4 | C4-C5-C6-N7 159°; C5-C6-N7-H23 -172° | 13.66 |

### C[C@@H]1CC[C@@H]([C@H](N)/C=N/OC(=O)O)[C@@H](F)NC1

| conformer | shape | ΔE (kJ/mol) |
| --- | --- | --- |
| 1 | C4-C5-C6-N7 -177°; C5-C6-N7-H28 56°; C5-C6-C8-N9 -121°; C8-N9-O10-C11 175°; N9-O10-C11-O12 -2° | 0.00 |
| 2 | C4-C5-C6-N7 69°; C5-C6-N7-H28 98°; C5-C6-C8-N9 129°; C8-N9-O10-C11 -180°; N9-O10-C11-O12 1°; hydrogen bond N16-H···N7 2.26 Å | 0.73 |
| 3 | C4-C5-C6-N7 61°; C5-C6-N7-H28 -102°; C5-C6-C8-N9 119°; C8-N9-O10-C11 175°; N9-O10-C11-O12 -2°; hydrogen bond N16-H···N7 2.25 Å | 2.05 |
| 4 | C4-C5-C6-N7 -49°; C5-C6-N7-H28 -52°; C5-C6-C8-N9 13°; C8-N9-O10-C11 159°; N9-O10-C11-O12 -7° | 12.39 |